# Tautomeric equilibria, calculated (isolated molecules, 298.15 K, ±1.4 to 3 kJ/mol)

tautomer A: tautomer B; ΔH (A to B) (kJ/mol); ΔG (A to B) (kJ/mol)
COc1ccc(CSSCC=C(O)O)cc1: COc1ccc(CSSCCC(=O)O)cc1; -93.4; -92.9
CS(=O)CSSC=C(O)O: CS(=O)CSSCC(=O)O; -61.5; -63.0
CSSC=C(O)O: CSSCC(=O)O; -77.1; -76.8